Calculated isomers (isolated molecules, 298.15 K, machine-learned potential, ±0.3 kcal/mol)

C4H9BO3S

isomer,relative enthalpy (kcal/mol)
C[S@@](=O)/C=C/CB(O)O,4.6
C[S@@](=O)/C=C\CB(O)O,0.0

C17H28BFN2O2Si

isomer,relative enthalpy (kcal/mol)
CCC[Si](C)(C)[C@@H]1CCCC[C@@H]1/N=N\c1cccc(F)c1B(O)O,17.9
CCC[Si](C)(C)[C@@H]1CCCC[C@@H]1/N=N/c1cccc(F)c1B(O)O,1.6
CCC[Si](C)(C)[C@@H]1CCCC[C@H]1/N=N/c1cccc(F)c1B(O)O,0.0